# Conformers (calculated, isolated molecules, atoms numbered as in the SMILES, hydrogens last, machine-learned potential, ±0.4 kJ/mol)

## N=C(CC(F)F)OCCO

conformer: shape | energy above the lowest (kJ/mol)
1: N1-C2-C3-C4 -123°; C2-C3-C4-F5 180°; N1-C2-O7-C8 -4°; C2-O7-C8-C9 70°; O7-C8-C9-O10 -99°; hydrogen bond O10-H···N1 1.94 Å | 0.00
2: N1-C2-C3-C4 120°; C2-C3-C4-F5 179°; N1-C2-O7-C8 0°; C2-O7-C8-C9 179°; O7-C8-C9-O10 -64° | 4.57
3: N1-C2-C3-C4 79°; C2-C3-C4-F5 -179°; N1-C2-O7-C8 3°; C2-O7-C8-C9 -70°; O7-C8-C9-O10 99°; hydrogen bond O10-H···N1 1.94 Å | 6.20
4: N1-C2-C3-C4 -101°; C2-C3-C4-F5 -67°; N1-C2-O7-C8 5°; C2-O7-C8-C9 167°; O7-C8-C9-O10 -62° | 7.76
5: N1-C2-C3-C4 68°; C2-C3-C4-F5 54°; N1-C2-O7-C8 -1°; C2-O7-C8-C9 -179°; O7-C8-C9-O10 -63° | 10.63

## CO[P@@](=O)(O)OCC(C)(C)C

1: C1-O2-P3-O4 50°; O2-P3-O5-H15 -104°; O2-P3-O6-C7 174°; P3-O6-C7-C8 -175°; O6-C7-C8-C9 -179° | 0.00
2: C1-O2-P3-O4 -44°; O2-P3-O5-H15 -146°; O2-P3-O6-C7 76°; P3-O6-C7-C8 -171°; O6-C7-C8-C9 -60° | 0.31
3: C1-O2-P3-O4 -45°; O2-P3-O5-H15 -146°; O2-P3-O6-C7 76°; P3-O6-C7-C8 -154°; O6-C7-C8-C9 -60° | 1.00
4: C1-O2-P3-O4 179°; O2-P3-O5-H15 -107°; O2-P3-O6-C7 178°; P3-O6-C7-C8 174°; O6-C7-C8-C9 -61° | 2.62
5: C1-O2-P3-O4 -178°; O2-P3-O5-H15 -128°; O2-P3-O6-C7 74°; P3-O6-C7-C8 175°; O6-C7-C8-C9 -61° | 4.35

## O=S(=O)(c1ccnc(CC[C@@H]2CCCCCN2)c1)C1CCCC1

1: O1-S2-C4-C5 151°; N7-C8-C9-C10 60°; C8-C9-C10-C11 54°; C9-C10-C11-C12 -179°; O1-S2-C19-C20 48° | 0.00
2: O1-S2-C4-C5 25°; N7-C8-C9-C10 70°; C8-C9-C10-C11 57°; C9-C10-C11-C12 -174°; O1-S2-C19-C20 -168° | 0.72
3: O1-S2-C4-C5 7°; N7-C8-C9-C10 74°; C8-C9-C10-C11 57°; C9-C10-C11-C12 -173°; O1-S2-C19-C20 -49° | 1.87
4: O1-S2-C4-C5 9°; N7-C8-C9-C10 69°; C8-C9-C10-C11 -178°; C9-C10-C11-C12 -176°; O1-S2-C19-C20 -49° | 5.92
5: O1-S2-C4-C5 13°; N7-C8-C9-C10 -88°; C8-C9-C10-C11 -175°; C9-C10-C11-C12 -59°; O1-S2-C19-C20 -48° | 6.34

## O=C1C[C@@H](F)CN1S

1: C6-N7-S8-H14 -91° | 0.00
2: C6-N7-S8-H14 150° | 10.36

## C=C[C@@H]1CC[C@H](NC)Cc2c1ccc(OC(F)(F)F)c2C

1: C1-C2-C3-C4 141°; C5-C6-N7-C8 65°; C13-C14-O15-C16 85°; C14-O15-C16-F17 175° | 0.00
2: C1-C2-C3-C4 9°; C5-C6-N7-C8 156°; C13-C14-O15-C16 86°; C14-O15-C16-F17 56° | 2.82
3: C1-C2-C3-C4 -119°; C5-C6-N7-C8 169°; C13-C14-O15-C16 86°; C14-O15-C16-F17 -64° | 3.03
4: C1-C2-C3-C4 -112°; C5-C6-N7-C8 78°; C13-C14-O15-C16 85°; C14-O15-C16-F17 57° | 3.82
5: C1-C2-C3-C4 -124°; C5-C6-N7-C8 78°; C13-C14-O15-C16 2°; C14-O15-C16-F17 -62° | 7.94

## C=CC=C=CCC#CC

1: C1-C2-C3-C4 179°; C4-C5-C6-C7 -124° | 0.00
2: C1-C2-C3-C4 180°; C4-C5-C6-C7 122° | 0.03
3: C1-C2-C3-C4 179°; C4-C5-C6-C7 124° | 0.17
4: C1-C2-C3-C4 -4°; C4-C5-C6-C7 124° | 10.01
5: C1-C2-C3-C4 -8°; C4-C5-C6-C7 122° | 10.02